**Tautomeric equilibria (calculated, gas phase, 298.15 K, machine-learned potential, ±0.4 kcal/mol)**

| tautomer A | tautomer B | ΔH (A to B) (kcal/mol) | ΔG (A to B) (kcal/mol) | B at equilibrium (%) |
| --- | --- | --- | --- | --- |
| C=CCNC(=O)OC | C=CCN=C(O)OC | 19.0 | 19.5 | <1 |
| C=CCNC(=O)OCO | C=CCN=C(O)OCO | 19.1 | 19.1 | <1 |
| C=CCOC(=O)NCF | C=CCOC(O)=NCF | 19.3 | 19.7 | <1 |